Geometry and vibrations, computed (isolated molecules, Å, at the energy minimum)

C=C[C@H]1C[C@@H]2O[C@H](O)CC[C@](C)(C(=O)O)[C@H]2[C@@H](C#N)N1, C14H20N2O4:

Frequencies (harmonic, cm-1): 53, 56, 65, 74, 86, 110, 132, 158, 189, 209, 237, 248, 276, 292, 294, 301, 311, 338, 341, 352, 358, 364, 384, 416, 444, 465, 498, 536, 548, 572, 601, 623, 633, 670, 706, 714, 751, 784, 810, 816, 842, 865, 900, 915, 948, 951, 964, 1002, 1020, 1032, 1042, 1051, 1062, 1084, 1108, 1121, 1129, 1135, 1143, 1152, 1171, 1181, 1191, 1221, 1250, 1262, 1272, 1297, 1312, 1321, 1326, 1329, 1340, 1354, 1363, 1373, 1381, 1386, 1394, 1400, 1417, 1420, 1460, 1466, 1473, 1493, 1494, 1499, 1500, 1513, 1523, 1685, 1811, 2268, 2954, 2989, 3040, 3046, 3049, 3058, 3060, 3081, 3092, 3095, 3109, 3117, 3120, 3136, 3138, 3169, 3234, 3536, 3770, 3830
Zero-point energy: 211.7 kcal/mol
Entropy at 298.15 K (vibrations below 60 cm^-1 counted as 60): 578.8 J/(mol K)
Rotational constants (GHz): 0.523, 0.281, 0.240

40
C14H20N2O4
C -4.05 -2.51 -0.39
H 2.41 -1.48 1.37
O 2.48 1.24 -1.91
H 3.71 -0.34 1.06
O 3.51 1.92 -0.05
C 0.31 -1.81 -0.28
H 1.53 3.06 0.79
H 1.20 -2.41 -0.44
C 0.83 2.44 1.35
H 3.97 2.43 -0.72
C -0.50 2.53 0.65
H -4.73 -2.72 0.43
H -1.11 0.24 0.57
C 1.40 1.03 1.52
C 0.62 -0.33 -0.56
C 2.58 1.19 -0.71
C -0.08 -2.02 1.14
H -2.43 -1.90 -2.25
H -1.24 0.14 -2.46
H -2.60 0.50 -1.40
H -0.86 -3.27 -1.11
H 0.70 0.40 2.07
H -1.30 2.11 1.27
C -1.67 -0.06 -1.48
C 2.83 -0.81 0.63
O -0.51 1.83 -0.59
H 0.72 2.89 2.33
C -2.91 -1.85 -0.20
C -0.69 0.43 -0.43
C 1.81 0.27 0.23
N -0.68 -2.28 -1.25
N -0.37 -2.19 2.24
H 0.91 -0.31 -1.62
H -1.55 3.92 -0.14
O -0.74 3.87 0.37
H -4.35 -2.85 -1.38
H -2.64 -1.52 0.79
H 3.16 -1.39 -0.24
C -1.95 -1.55 -1.33
H 2.29 1.12 2.14

C=C[C@H]1C[C@H]2S[C@H](C(=O)N[C@@]34CCCCO[C@@H]3CS4)SC[C@@H]2N1, C16H24N2O2S3:

Frequencies (harmonic, cm-1): 12, 20, 35, 57, 66, 74, 93, 101, 123, 132, 161, 186, 210, 238, 254, 271, 286, 289, 302, 318, 323, 335, 350, 357, 373, 388, 410, 437, 468, 484, 504, 523, 559, 568, 596, 613, 620, 691, 697, 726, 739, 749, 765, 785, 804, 811, 826, 833, 866, 889, 911, 911, 925, 944, 945, 962, 982, 998, 1012, 1016, 1021, 1026, 1034, 1066, 1075, 1089, 1105, 1107, 1116, 1133, 1141, 1162, 1176, 1184, 1192, 1194, 1208, 1222, 1228, 1235, 1246, 1248, 1264, 1280, 1282, 1300, 1315, 1322, 1330, 1335, 1339, 1350, 1362, 1366, 1386, 1391, 1401, 1402, 1422, 1439, 1469, 1473, 1488, 1494, 1495, 1500, 1507, 1523, 1527, 1690, 1741, 2976, 3030, 3036, 3038, 3042, 3048, 3053, 3060, 3063, 3068, 3073, 3078, 3089, 3095, 3103, 3105, 3116, 3126, 3130, 3147, 3152, 3238, 3543, 3554
Zero-point energy: 246.3 kcal/mol
Entropy at 298.15 K (vibrations below 60 cm^-1 counted as 60): 650.0 J/(mol K)
Rotational constants (GHz): 0.455, 0.108, 0.102

47
C16H24N2O2S3
S -0.69 1.85 -1.44
C 1.32 -0.91 1.59
N -2.46 -2.99 0.54
C 1.11 1.84 -1.02
C -1.24 -1.67 1.98
H -3.42 -4.80 2.49
H -0.52 -1.49 -0.66
C -3.36 -2.75 1.70
H -0.31 1.63 -3.90
C 2.90 3.48 -2.96
H 1.96 -0.06 -0.69
C 1.43 1.63 -2.52
H 3.65 4.97 -1.67
C 3.67 3.88 -1.71
H -5.84 -5.07 2.45
C 1.57 3.16 -0.40
H -0.14 -3.20 -0.95
C -0.17 -2.41 -0.19
H 3.41 3.92 0.42
C -1.08 -2.79 0.96
H 1.10 3.99 -0.93
H -2.92 -1.38 3.36
H -1.50 -0.75 1.46
H 3.47 3.74 -3.85
O 2.65 2.08 -3.04
H -4.11 -2.01 1.41
H 3.53 2.31 -0.24
C 3.10 3.29 -0.42
H 1.44 0.55 -2.69
S 1.55 -2.23 0.37
N 1.54 0.72 -0.21
C -5.38 -4.15 2.11
H 1.19 3.18 0.61
O 0.09 1.18 1.46
H -2.12 -2.95 3.47
H 4.71 3.58 -1.82
H -6.03 -3.36 1.76
H 1.95 4.03 -3.02
S 0.24 -1.37 2.96
C -2.43 -2.16 2.79
H 0.11 3.24 -3.27
C 0.90 0.43 0.95
H -0.65 -3.66 1.48
C 0.11 2.18 -3.06
H 2.30 -0.77 2.04
H -2.61 -3.90 0.14
C -4.05 -3.99 2.14

C=C[C@H]1CC[C@@H](C#CC#N)C[C@H]1[N+](=O)[O-], C11H12N2O2:

Frequencies (harmonic, cm-1): 39, 48, 58, 65, 96, 136, 166, 210, 217, 257, 262, 312, 330, 346, 398, 434, 464, 478, 507, 517, 571, 608, 665, 705, 766, 783, 818, 865, 886, 944, 951, 959, 971, 1010, 1016, 1051, 1076, 1104, 1137, 1162, 1182, 1187, 1252, 1268, 1286, 1320, 1326, 1327, 1334, 1352, 1363, 1384, 1385, 1404, 1413, 1473, 1492, 1497, 1509, 1611, 1690, 2202, 2348, 3017, 3030, 3054, 3073, 3078, 3082, 3096, 3104, 3129, 3147, 3160, 3243
Zero-point energy: 134.7 kcal/mol
Entropy at 298.15 K (vibrations below 60 cm^-1 counted as 60): 504.8 J/(mol K)
Rotational constants (GHz): 1.128, 0.289, 0.262

27
C11H12N2O2
H 0.37 1.18 1.71
H 2.31 1.90 2.96
C 2.37 1.05 2.29
N 2.28 0.91 -1.12
H 2.32 -1.00 0.75
C 1.20 -0.09 -0.81
H -1.89 -1.83 0.81
O 3.43 0.49 -1.05
H -0.22 0.77 -2.19
H 0.31 -1.85 2.00
H 0.45 -2.46 0.36
C 0.25 -1.56 0.95
C -4.93 0.79 -1.69
C -2.56 -0.11 -1.16
H -1.04 -1.47 -1.48
C -0.17 0.47 -1.14
H 3.32 0.55 2.19
C 1.34 -0.52 0.66
C -3.67 0.32 -1.40
H -0.37 1.36 -0.54
O 1.96 2.05 -1.38
N -5.99 1.19 -1.92
H -1.42 -0.21 1.27
C 1.30 0.64 1.60
C -1.15 -1.05 0.63
H 1.43 -0.94 -1.45
C -1.23 -0.60 -0.84

C=C[C@H]1CC[C@H](C#Cc2ccccc2)OC1, C15H16O:

Frequencies (harmonic, cm-1): 6, 30, 36, 74, 85, 136, 160, 211, 249, 268, 278, 348, 376, 407, 422, 435, 493, 498, 526, 545, 550, 600, 631, 675, 702, 763, 768, 820, 858, 859, 914, 934, 940, 962, 984, 990, 999, 1006, 1016, 1022, 1037, 1052, 1076, 1097, 1123, 1130, 1143, 1171, 1173, 1197, 1217, 1253, 1281, 1287, 1307, 1308, 1323, 1335, 1338, 1353, 1370, 1383, 1403, 1412, 1466, 1477, 1483, 1493, 1504, 1531, 1620, 1650, 1693, 2303, 2959, 2968, 3016, 3041, 3049, 3086, 3102, 3112, 3129, 3146, 3183, 3191, 3200, 3206, 3212, 3237
Zero-point energy: 169.3 kcal/mol
Entropy at 298.15 K (vibrations below 60 cm^-1 counted as 60): 506.3 J/(mol K)
Rotational constants (GHz): 2.219, 0.162, 0.155

32
C15H16O
C -0.72 -1.40 1.26
C -1.19 -2.64 1.79
H 1.48 3.42 -4.55
C 2.04 2.04 -0.97
O -0.73 1.34 -0.76
H 2.26 0.41 0.45
C 1.37 3.90 -2.50
H 0.21 1.66 1.03
H -2.97 -2.65 0.59
C -2.12 -5.06 2.82
C -2.40 -3.18 1.34
H -3.79 -4.80 1.50
C -2.86 -4.39 1.86
C -0.33 -0.35 0.80
C -0.45 -3.32 2.76
H 1.83 5.18 -4.11
C -0.92 -4.53 3.27
H 1.54 -0.06 -1.09
H -0.34 3.34 -0.48
C 1.57 4.18 -3.79
H 0.48 -2.91 3.11
H -0.34 -5.05 4.02
H -1.14 2.87 -1.99
C 1.58 0.73 -0.34
H -2.48 -6.00 3.22
C 1.00 2.55 -1.97
C -0.36 2.60 -1.29
H 3.01 1.91 -1.46
C 0.18 0.90 0.24
H 1.47 4.69 -1.76
H 0.93 1.84 -2.81
H 2.18 2.79 -0.19

C=C[C@H]1CC[C@@H](C#Cc2ccccc2)OC1, C15H16O:

Frequencies (harmonic, cm-1): 4, 26, 48, 75, 86, 135, 145, 242, 266, 270, 297, 353, 390, 407, 407, 434, 482, 505, 530, 540, 584, 631, 656, 670, 702, 768, 769, 830, 858, 866, 904, 934, 937, 944, 965, 979, 989, 1006, 1013, 1020, 1025, 1050, 1058, 1097, 1113, 1127, 1142, 1170, 1174, 1197, 1219, 1246, 1278, 1298, 1307, 1310, 1320, 1330, 1349, 1352, 1373, 1378, 1390, 1416, 1465, 1477, 1482, 1493, 1506, 1530, 1620, 1649, 1692, 2289, 2996, 3025, 3037, 3045, 3077, 3086, 3100, 3114, 3131, 3144, 3183, 3190, 3199, 3205, 3212, 3236
Zero-point energy: 169.5 kcal/mol
Entropy at 298.15 K (vibrations below 60 cm^-1 counted as 60): 504.9 J/(mol K)
Rotational constants (GHz): 1.016, 0.227, 0.214

32
C15H16O
H -1.32 0.32 -2.90
H 1.48 -1.28 -2.82
H -0.98 1.07 3.32
H 1.73 2.54 0.17
H -0.23 1.54 -0.94
H -3.27 -2.15 4.99
C -0.44 0.61 -3.46
C -2.52 -1.79 4.30
H 3.21 0.50 0.33
C 1.23 -0.55 -2.04
C -1.87 -2.69 3.45
H 2.73 2.24 -1.26
C -1.23 0.02 3.36
H -0.40 -2.92 1.90
C 1.88 1.87 -0.68
H -2.12 -3.74 3.48
O 2.40 -0.42 -1.25
C -0.91 -2.23 2.56
C 0.64 1.82 -1.55
C -0.58 -0.87 2.51
C 2.24 0.48 -0.16
C -0.54 0.78 -4.78
H 1.62 1.11 -3.33
C -2.19 -0.44 4.25
H 0.32 1.07 -5.37
C 0.40 -0.40 1.58
H -1.47 0.64 -5.30
H -2.69 0.26 4.91
H 0.43 2.80 -1.98
C 1.24 -0.01 0.80
H 0.41 -0.95 -1.44
C 0.81 0.78 -2.67